Calculated positions (Å) and forces (eV/Å, ±0.009), a distorted molecule. Atoms in the order of the SMILES, hydrogens last

CC(=O)CC[C@@](N)(C#N)OC(F)(F)F

Energy above the relaxed shape: 10.601 eV

| atom | x (Å) | y (Å) | z (Å) | Fx (eV/Å) | Fy (eV/Å) | Fz (eV/Å) |
| --- | --- | --- | --- | --- | --- | --- |
| C1 | 2.389 | -1.398 | -1.912 | -2.015 | 9.469 | -2.950 |
| C2 | 1.063 | -0.735 | -1.524 | 1.438 | -0.781 | 0.664 |
| O3 | 0.102 | -1.371 | -1.815 | -2.363 | 0.274 | -0.228 |
| C4 | 1.088 | 0.672 | -0.589 | -8.843 | -0.163 | -11.082 |
| C5 | -0.492 | 0.943 | -0.190 | 5.315 | -7.326 | 1.255 |
| C6 | -0.520 | 0.232 | 1.186 | -2.445 | -0.418 | -2.360 |
| N7 | -0.134 | -1.159 | 1.108 | -1.963 | -1.560 | 0.735 |
| C8 | 0.381 | 0.684 | 2.085 | 13.485 | 7.838 | 11.104 |
| N9 | 1.359 | 1.240 | 2.983 | -8.756 | -5.018 | -7.987 |
| O10 | -1.677 | 0.613 | 1.971 | -3.470 | -0.984 | -4.876 |
| C11 | -2.822 | 0.485 | 0.902 | -2.051 | 11.196 | 11.810 |
| F12 | -2.936 | -0.546 | 0.431 | 1.066 | -9.977 | -7.954 |
| F13 | -3.046 | 1.665 | 0.205 | 1.053 | -2.783 | 0.478 |
| F14 | -3.896 | 0.412 | 1.825 | 0.311 | 1.741 | -0.223 |
| H15 | 2.894 | -1.615 | -1.167 | 4.159 | -3.225 | 7.463 |
| H16 | 3.097 | -0.436 | -2.097 | -1.280 | -1.402 | -0.128 |
| H17 | 2.607 | -1.907 | -2.730 | -0.401 | -2.784 | -3.466 |
| H18 | 1.268 | 1.326 | -1.610 | -0.050 | -0.833 | 2.810 |
| H19 | 1.903 | 0.453 | -0.197 | 6.802 | -0.694 | 5.250 |
| H20 | -0.420 | 1.878 | -0.136 | -0.671 | 7.681 | 1.026 |
| H21 | -1.125 | 0.592 | -0.961 | -0.403 | -0.708 | -0.602 |
| H22 | -0.799 | -1.745 | 0.621 | 0.017 | 0.362 | -1.546 |
| H23 | -0.454 | -1.514 | 2.008 | 1.061 | 0.095 | 0.806 |